Deprotonation enthalpy by substituent, computed (gas phase, 298.15 K, ±0.6 kcal/mol)

substituent: molecule | product | deprotonation enthalpy (kcal/mol)
- nitro: CS(=O)(=O)c1ccc2c([N+](=O)[O-])c[nH]c2c1 | CS(=O)(=O)c1ccc2c([N+](=O)[O-])c[n-]c2c1 | 317.0
- cyano: CS(=O)(=O)c1ccc2c(C#N)c[nH]c2c1 | CS(=O)(=O)c1ccc2c(C#N)c[n-]c2c1 | 320.5
- methylsulfonyl: CS(=O)(=O)c1ccc2c(S(C)(=O)=O)c[nH]c2c1 | CS(=O)(=O)c1ccc2c(S(C)(=O)=O)c[n-]c2c1 | 320.6
- carbamoyl: CS(=O)(=O)c1ccc2c(C(N)=O)c[nH]c2c1 | CS(=O)(=O)c1ccc2c(C(N)=O)c[n-]c2c1 | 326.4
- ethynyl: C#Cc1c[nH]c2cc(S(C)(=O)=O)ccc12 | C#Cc1c[n-]c2cc(S(C)(=O)=O)ccc12 | 329.0
- acetoxy: CC(=O)Oc1c[nH]c2cc(S(C)(=O)=O)ccc12 | CC(=O)Oc1c[n-]c2cc(S(C)(=O)=O)ccc12 | 331.6
- hydroxymethyl: CS(=O)(=O)c1ccc2c(CO)c[nH]c2c1 | CS(=O)(=O)c1ccc2c(CO)c[n-]c2c1 | 332.1
- tert-butyl: CC(C)(C)c1c[nH]c2cc(S(C)(=O)=O)ccc12 | CC(C)(C)c1c[n-]c2cc(S(C)(=O)=O)ccc12 | 336.5
- isopropyl: CC(C)c1c[nH]c2cc(S(C)(=O)=O)ccc12 | CC(C)c1c[n-]c2cc(S(C)(=O)=O)ccc12 | 337.1
- ethyl: CCc1c[nH]c2cc(S(C)(=O)=O)ccc12 | CCc1c[n-]c2cc(S(C)(=O)=O)ccc12 | 337.1
- methyl: Cc1c[nH]c2cc(S(C)(=O)=O)ccc12 | Cc1c[n-]c2cc(S(C)(=O)=O)ccc12 | 337.7
- amino: CS(=O)(=O)c1ccc2c(N)c[nH]c2c1 | CS(=O)(=O)c1ccc2c(N)c[n-]c2c1 | 338.1